Acidities of C[SiH2]C(N)=O (calculated, gas phase, 298.15 K, machine-learned potential, ±1.7 kJ/mol)

ion formed,atom,deprotonation enthalpy (kJ/mol)
C[SiH2]C([NH-])=O,N,1485